## Reaction enthalpies from bond strengths (calculated, gas phase, 298.15 K, bond dissociation enthalpies in kcal/mol, machine-learned potential, ±0.5 kcal/mol)

N#CC(CN)CCl + C → CC(C#N)(CN)CCl + [H][H]: ΔH 10.6 kcal/mol
  broken: C-H in N#CC(CN)CCl 92.1, C-H in C 104.7
  formed: C-C in CC(C#N)(CN)CCl 82.1, H-H in [H][H] 104.1

O=C(NC[N+](=O)[O-])OCBr + F → FCBr + O=C(O)NC[N+](=O)[O-]: ΔH 3.5 kcal/mol
  broken: C-O in O=C(NC[N+](=O)[O-])OCBr 89.2, F-H in F 136.3
  formed: C-F in FCBr 109.5, O-H in O=C(O)NC[N+](=O)[O-] 112.5

COc1ccc(C(=N)CCCO)cc1 + F → OCCF + COc1ccc(C(C)=N)cc1: ΔH 11.6 kcal/mol
  broken: C-C in COc1ccc(C(=N)CCCO)cc1 82.8, F-H in F 136.3
  formed: C-F in OCCF 113.8, C-H in COc1ccc(C(C)=N)cc1 93.7

CSCCC(Br)Cc1ccccc1 + O → CO + SCCC(Br)Cc1ccccc1: ΔH 12.6 kcal/mol
  broken: C-S in CSCCC(Br)Cc1ccccc1 73.2, O-H in O 118.6
  formed: C-O in CO 91.8, S-H in SCCC(Br)Cc1ccccc1 87.4

CC(C)C(O)C(=O)OCC=O + F → CF + CCC(O)C(=O)OCC=O: ΔH 15.7 kcal/mol
  broken: C-C in CC(C)C(O)C(=O)OCC=O 89.7, F-H in F 136.3
  formed: C-F in CF 110.3, C-H in CCC(O)C(=O)OCC=O 100.0